Computed bonds broken and formed (isolated molecules, 298.15 K, bond dissociation enthalpies in kJ/mol, ±3 kJ/mol):

COc1ccc(N2CC2Oc2ccccc2)cc1 + hydrogen ([H][H]) -> COc1ccc(N2CC2)cc1 + phenol (Oc1ccccc1)
Broken: C-O in COc1ccc(N2CC2Oc2ccccc2)cc1 310.9, H-H in hydrogen ([H][H]) 435.4
Formed: C-H in COc1ccc(N2CC2)cc1 436.6, O-H in phenol (Oc1ccccc1) 366.6
ΔH = 746.3 - 803.2 = -56.9 kJ/mol

CC(=O)c1cc(C(C)=O)cc(C(C)C)c1 + water (O) -> 2-propanol (CC(C)O) + CC(=O)c1cccc(C(C)=O)c1
Broken: C-C in CC(=O)c1cc(C(C)=O)cc(C(C)C)c1 424.6, O-H in water (O) 496.4
Formed: C-O in 2-propanol (CC(C)O) 398.9, C-H in CC(=O)c1cccc(C(C)=O)c1 472.6
ΔH = 921.0 - 871.5 = 49.5 kJ/mol

C=CC(OC(C)=O)C(F)(F)F + chlorine (ClCl) -> CC(=O)OC(Cl)C(F)(F)F + vinyl chloride (C=CCl)
Broken: C-C in C=CC(OC(C)=O)C(F)(F)F 420.0, Cl-Cl in chlorine (ClCl) 242.0
Formed: C-Cl in CC(=O)OC(Cl)C(F)(F)F 336.5, C-Cl in vinyl chloride (C=CCl) 396.0
ΔH = 662.0 - 732.5 = -70.5 kJ/mol